Bonds broken and formed (computed, isolated molecules, 298.15 K, bond dissociation enthalpies in kJ/mol, machine-learned potential, ±2 kJ/mol)

CC(C)C1CC(F)CCC1=O + hydrogen sulfide (S) → methanethiol (CS) + CCC1CC(F)CCC1=O: ΔH 21.0 kJ/mol
  broken: C-C in CC(C)C1CC(F)CCC1=O 366.7, S-H in hydrogen sulfide (S) 380.5
  formed: C-S in methanethiol (CS) 311.1, C-H in CCC1CC(F)CCC1=O 415.1